# Calculated conformers (gas phase, atoms numbered as in the SMILES, hydrogens last, ±0.1 kcal/mol)

## COCCC[C@@H](F)Br

| conformer | shape | energy above the lowest (kcal/mol) |
| --- | --- | --- |
| 1 | C1-O2-C3-C4 180°; O2-C3-C4-C5 -62°; C3-C4-C5-C6 179°; C4-C5-C6-F7 61° | 0.00 |
| 2 | C1-O2-C3-C4 179°; O2-C3-C4-C5 64°; C3-C4-C5-C6 -75°; C4-C5-C6-F7 176° | 0.09 |
| 3 | C1-O2-C3-C4 -178°; O2-C3-C4-C5 -63°; C3-C4-C5-C6 80°; C4-C5-C6-F7 63° | 0.14 |
| 4 | C1-O2-C3-C4 179°; O2-C3-C4-C5 61°; C3-C4-C5-C6 175°; C4-C5-C6-F7 -58° | 0.24 |
| 5 | C1-O2-C3-C4 82°; O2-C3-C4-C5 67°; C3-C4-C5-C6 -64°; C4-C5-C6-F7 179° | 0.57 |

## CCC#C[C@@H](N)[C@@]1([N+](=O)[O-])CNC[C@@H]2CCS[C@@H]21

| conformer | shape | energy above the lowest (kcal/mol) |
| --- | --- | --- |
| 1 | C4-C5-N6-H25 54°; C4-C5-C7-N8 -57°; C5-C7-N8-O9 157°; C5 on C7 equatorial; N8 on C7 axial; C15 on C14 axial; S17 on C18 equatorial; hydrogen bond N6-H···O10 2.22 Å; hydrogen bond N12-H···O9 2.27 Å | 0.00 |
| 2 | C4-C5-N6-H25 -177°; C4-C5-C7-N8 54°; C5-C7-N8-O9 -101°; C5 on C7 axial; N8 on C7 equatorial; C15 on C14 equatorial; S17 on C18 axial; hydrogen bond N6-H···N12 2.21 Å | 0.19 |
| 3 | C4-C5-N6-H25 -72°; C4-C5-C7-N8 163°; C5-C7-N8-O9 116°; C5 on C7 axial; N8 on C7 equatorial; C15 on C14 equatorial; S17 on C18 axial | 1.26 |
| 4 | C4-C5-N6-H25 23°; C4-C5-C7-N8 63°; C5-C7-N8-O9 -172° | 1.80 |
| 5 | C4-C5-N6-H25 -155°; C4-C5-C7-N8 173°; C5-C7-N8-O9 108°; C5 on C7 axial; N8 on C7 equatorial; C15 on C14 equatorial; S17 on C18 axial | 1.92 |

## CCC#C[C@@H](N)[C@@]1([N+](=O)[O-])CNC[C@@H]2CCS[C@H]21

| conformer | shape | energy above the lowest (kcal/mol) |
| --- | --- | --- |
| 1 | C4-C5-N6-H25 -151°; C4-C5-C7-N8 178°; C5-C7-N8-O9 159° | 0.00 |
| 2 | C4-C5-N6-H25 -32°; C4-C5-C7-N8 178°; C5-C7-N8-O9 158° | 0.32 |
| 3 | C4-C5-N6-H25 -32°; C4-C5-C7-N8 178°; C5-C7-N8-O9 159° | 0.41 |
| 4 | C4-C5-N6-H25 -72°; C4-C5-C7-N8 46°; C5-C7-N8-O9 -113° | 1.48 |
| 5 | C4-C5-N6-H25 -174°; C4-C5-C7-N8 178°; C5-C7-N8-O9 -36° | 1.49 |